## Geometry, computed (gas phase, Å, at the energy minimum)

### C[C@@H]1[C@H]2CCCC[C@]12F, C8H13F

22
C[C@@H]1[C@H]2CCCC[C@]12F
C -0.987 -0.173 1.512
H 0.802 1.209 -1.602
H 0.513 -2.493 -0.085
H 2.130 1.268 -0.443
H -0.463 -0.963 -2.585
H -2.063 -0.090 1.654
H 0.681 -2.304 -2.612
H -0.717 2.207 -0.181
C 0.172 1.907 0.378
C -0.177 -1.889 -2.085
H -0.954 1.907 2.211
C 0.153 -1.637 -0.641
C -0.284 1.220 1.694
H -0.609 -0.875 2.251
C 1.072 1.037 -0.560
C 0.796 -0.377 -0.155
H 0.587 1.087 2.333
H -1.241 -0.024 -0.622
C -0.661 -0.591 0.100
F 1.564 -0.668 0.975
H -1.007 -2.589 -2.175
H 0.691 2.830 0.639

Rotational constants (GHz): 2.594, 1.365, 1.289

### O[C@@H](CF)[C@@H](O)Cc1ccco1, C8H11FO3

23
O[C@@H](CF)[C@@H](O)Cc1ccco1
H 1.216 0.637 -1.130
H -1.377 3.755 1.496
C 1.612 -2.407 0.061
H 1.400 -4.605 -0.407
O -0.014 -1.812 -1.342
H -0.562 -3.677 -2.063
C 0.108 -3.172 -1.394
F -1.578 2.067 2.581
C 0.961 0.107 -0.210
H -0.631 0.145 1.245
H -0.661 2.503 -1.213
H 2.405 -2.346 0.785
C -0.241 2.158 0.623
C 1.086 -3.588 -0.560
H -1.370 -0.314 -1.024
C -1.470 2.683 1.340
H 0.633 2.334 1.251
C -0.354 0.669 0.325
O -0.057 2.893 -0.570
H -2.372 2.462 0.771
C 0.917 -1.359 -0.444
H 1.751 0.302 0.515
O -1.400 0.565 -0.635

Rotational constants (GHz): 2.093, 0.438, 0.423

### O[C@H](CF)[C@@H](O)Cc1ccco1, C8H11FO3

23
O[C@H](CF)[C@@H](O)Cc1ccco1
O 1.622 -1.101 -0.909
O -0.757 -1.128 1.820
H 0.217 -3.415 0.857
H -0.947 -0.812 -0.218
C -0.320 -1.365 0.493
H 0.932 0.717 1.836
H 1.347 -0.374 -1.477
H -1.212 2.335 1.218
F -1.720 -3.245 0.347
O 0.653 1.592 -1.356
H 1.730 -1.445 1.074
H -1.600 -1.576 1.925
C -0.397 -2.835 0.169
H -0.112 -3.034 -0.859
C 0.356 1.502 -0.019
H -2.007 3.478 -1.152
C 1.113 -0.858 0.391
H 2.269 0.912 0.696
C -1.168 2.826 -0.986
C -0.750 2.236 0.253
C 1.224 0.613 0.794
C -0.289 2.402 -1.921
H -0.186 2.577 -2.976

Rotational constants (GHz): 1.559, 0.558, 0.520